Reaction energies (calculated, isolated molecules, 298.15 K, ±0.7 kcal/mol)

reaction,type,reaction enthalpy (kcal/mol)
CC(C)COC(=O)NCc1ccccc1 + chlorine (ClCl) -> CC(C)COC(=O)NCc1cccc(Cl)c1 + hydrogen chloride (Cl),chlorination of the aromatic ring,-29.5
CC(C)COC(=O)NCc1ccccc1 + chlorine (ClCl) -> CC(C)(Cl)COC(=O)NCc1ccccc1 + hydrogen chloride (Cl),chlorination of a saturated carbon,-32.3
COC(=O)c1ccc(Cc2ccccc2)cn1 + chlorine (ClCl) -> COC(=O)c1ccc(Cc2ccccc2Cl)cn1 + hydrogen chloride (Cl),chlorination of the aromatic ring,-30.0
COC(=O)c1ccc(Cc2ccccc2)cn1 + chlorine (ClCl) -> COC(=O)c1ccc(C(Cl)c2ccccc2)cn1 + hydrogen chloride (Cl),chlorination of a saturated carbon,-27.3
OCc1csnc1Cl + chlorine (ClCl) -> OCc1c(Cl)nsc1Cl + hydrogen chloride (Cl),chlorination of the aromatic ring,-24.4
OCc1csnc1Cl -> O=Cc1csnc1Cl + hydrogen ([H][H]),loss of hydrogen from the alcohol,16.7
CCC(C)CCOC + methane (C) -> ethane (CC) + CCCCCOC,exchange of groups with methane,3.4
CCC(C)CCOC + chlorine (ClCl) -> COCCC(C)CCCl + hydrogen chloride (Cl),chlorination of a saturated carbon,-28.9
C=CC(C)=Cc1ccccc1 + water (O) -> CC(=Cc1ccccc1)CCO,addition of water to the C=C bond,-6.9
C=CC(C)=Cc1ccccc1 + ethylene (C=C) -> CC1=CCCCC1c1ccccc1,Diels-Alder reaction with ethylene,-40.7
COC(=O)CC=Cc1cccc(C(=O)OC)c1 + bromine (BrBr) -> COC(=O)CC(Br)C(Br)c1cccc(C(=O)OC)c1,addition of bromine to the C=C bond,-25.7
COC(=O)CC=Cc1cccc(C(=O)OC)c1 + hydrogen ([H][H]) -> COC(=O)CCCc1cccc(C(=O)OC)c1,hydrogenation of the C=C bond,-27.4
C=CCOC(=O)NCC#N + water (O) -> CC(O)COC(=O)NCC#N,addition of water to the C=C bond,-13.9
C=CCOC(=O)NCC#N + water (O) -> N#CCNC(=O)OCCCO,addition of water to the C=C bond,-10.9
N#CC1CCCC1C#N + chlorine (ClCl) -> N#CC1CCC(Cl)C1C#N + hydrogen chloride (Cl),chlorination of a saturated carbon,-28.0
N#CC1CCCC1C#N + methane (C) -> hydrogen cyanide (C#N) + CC1CCCC1C#N,exchange of groups with methane,6.5